## Enthalpies of isomers (calculated, gas phase, 298.15 K, machine-learned potential, ±1.1 kJ/mol)

### C14H13NO2

isomer	ΔH relative to the lowest isomer listed (kJ/mol)
C=CC[C@H](O)/C=C\C(=O)c1ccc(C#N)cc1	5
C=CC[C@H](O)/C=C/C(=O)c1ccc(C#N)cc1	0

### C10H18O

isomer	ΔH relative to the lowest isomer listed (kJ/mol)
CO[C@]12CCCC[C@H]1CCC2	1
CO[C@]12CCCC[C@@H]1CCC2	0

### C11H16N6O4S2

isomer	ΔH relative to the lowest isomer listed (kJ/mol)
O=C(CS(=O)(=O)NC1CCNCC1)c1c(S)nnnc1/C=N\O	27
O=C(CS(=O)(=O)NC1CCNCC1)c1c(S)nnnc1/C=N/O	0